Computed conformers (isolated molecules, atoms numbered as in the SMILES, hydrogens last, machine-learned potential, ±0.1 kcal/mol)

**NC(=O)/C=C/OC(F)(F)F**

conformer	shape	ΔE (kcal/mol)
1	H11-N1-C2-O3 -179°; N1-C2-C4-C5 180°; C4-C5-O6-C7 180°; C5-O6-C7-F8 -180°	0.00
2	H11-N1-C2-O3 180°; N1-C2-C4-C5 180°; C4-C5-O6-C7 -1°; C5-O6-C7-F8 -180°	0.93
3	H11-N1-C2-O3 -9°; N1-C2-C4-C5 26°; C4-C5-O6-C7 -178°; C5-O6-C7-F8 61°	2.24
4	H11-N1-C2-O3 -153°; N1-C2-C4-C5 26°; C4-C5-O6-C7 2°; C5-O6-C7-F8 59°	3.40

**NC(=O)/C=C\OC(F)(F)F**

conformer	shape	ΔE (kcal/mol)
1	H11-N1-C2-O3 -178°; N1-C2-C4-C5 0°; C4-C5-O6-C7 -180°; C5-O6-C7-F8 61°	0.00
2	H11-N1-C2-O3 170°; N1-C2-C4-C5 -179°; C4-C5-O6-C7 180°; C5-O6-C7-F8 60°	3.04

**NC(=O)/C=C/Oc1ccccc1**

conformer	shape	ΔE (kcal/mol)
1	H13-N1-C2-O3 -6°; N1-C2-C4-C5 -180°; C4-C5-O6-C7 163°; C5-O6-C7-C8 -33°	0.00
2	H13-N1-C2-O3 174°; N1-C2-C4-C5 -180°; C4-C5-O6-C7 0°; C5-O6-C7-C8 93°	0.20
3	H13-N1-C2-O3 10°; N1-C2-C4-C5 -23°; C4-C5-O6-C7 157°; C5-O6-C7-C8 149°	2.19
4	H13-N1-C2-O3 10°; N1-C2-C4-C5 -22°; C4-C5-O6-C7 -1°; C5-O6-C7-C8 89°	2.32